# Conformers, computed (gas phase, atoms numbered as in the SMILES, hydrogens last, ±0.004 eV)

## FC(F)(F)Oc1ccncc1Cl

{"conformer": "1", "shape": "F1-C2-O5-C6 60°; C2-O5-C6-C7 0°", "energy_above_the_lowest_ev": 0.000}
{"conformer": "2", "shape": "F1-C2-O5-C6 173°; C2-O5-C6-C7 80°", "energy_above_the_lowest_ev": 0.023}

## CP(C)[C@@H]1C[C@@H](O)S[C@H](C(=O)Nc2cccc(O)c2)S1

{"conformer": "1", "shape": "C1-P2-C4-C5 -168°; C5-C6-O7-H31 176°; S8-C9-C10-O11 111°; C9-C10-N12-C13 -180°; C10-N12-C13-C14 176°; P2 on C4 equatorial; O7 on C6 axial; C10 on C9 equatorial", "energy_above_the_lowest_ev": 0.000}
{"conformer": "2", "shape": "C1-P2-C4-C5 -167°; C5-C6-O7-H31 175°; S8-C9-C10-O11 116°; C9-C10-N12-C13 180°; C10-N12-C13-C14 2°; P2 on C4 equatorial; O7 on C6 axial; C10 on C9 equatorial", "energy_above_the_lowest_ev": 0.037}
{"conformer": "3", "shape": "C1-P2-C4-C5 -71°; C5-C6-O7-H31 176°; S8-C9-C10-O11 113°; C9-C10-N12-C13 -179°; C10-N12-C13-C14 -2°; P2 on C4 equatorial; O7 on C6 axial; C10 on C9 equatorial", "energy_above_the_lowest_ev": 0.038}
{"conformer": "4", "shape": "C1-P2-C4-C5 -70°; C5-C6-O7-H31 175°; S8-C9-C10-O11 111°; C9-C10-N12-C13 180°; C10-N12-C13-C14 177°; P2 on C4 equatorial; O7 on C6 axial; C10 on C9 equatorial", "energy_above_the_lowest_ev": 0.040}
{"conformer": "5", "shape": "C1-P2-C4-C5 76°; C5-C6-O7-H31 177°; S8-C9-C10-O11 10°; C9-C10-N12-C13 -179°; C10-N12-C13-C14 -174°; P2 on C4 equatorial; O7 on C6 axial; C10 on C9 equatorial", "energy_above_the_lowest_ev": 0.051}

## CP(C)[C@@H]1C[C@H](O)S[C@H](C(=O)Nc2cccc(O)c2)S1

{"conformer": "1", "shape": "C1-P2-C4-C5 -78°; C5-C6-O7-H31 -80°; S8-C9-C10-O11 20°; C9-C10-N12-C13 -179°; C10-N12-C13-C14 19°; hydrogen bond O7-H···O11 2.00 Å", "energy_above_the_lowest_ev": 0.000}
{"conformer": "2", "shape": "C1-P2-C4-C5 179°; C5-C6-O7-H31 177°; S8-C9-C10-O11 118°; C9-C10-N12-C13 -179°; C10-N12-C13-C14 180°; P2 on C4 equatorial; O7 on C6 equatorial; C10 on C9 equatorial", "energy_above_the_lowest_ev": 0.023}
{"conformer": "3", "shape": "C1-P2-C4-C5 -161°; C5-C6-O7-H31 -46°; S8-C9-C10-O11 142°; C9-C10-N12-C13 -176°; C10-N12-C13-C14 -4°; hydrogen bond N12-H···O7 2.15 Å", "energy_above_the_lowest_ev": 0.034}
{"conformer": "4", "shape": "C1-P2-C4-C5 -161°; C5-C6-O7-H31 178°; S8-C9-C10-O11 95°; C9-C10-N12-C13 174°; C10-N12-C13-C14 -175°; hydrogen bond N12-H···O7 2.24 Å", "energy_above_the_lowest_ev": 0.054}
{"conformer": "5", "shape": "C1-P2-C4-C5 -40°; C5-C6-O7-H31 -47°; S8-C9-C10-O11 144°; C9-C10-N12-C13 -177°; C10-N12-C13-C14 -2°; hydrogen bond N12-H···O7 2.18 Å", "energy_above_the_lowest_ev": 0.088}

## CC(=O)CC(=O)c1cccc(C(N)=O)c1

{"conformer": "1", "shape": "C1-C2-C4-C5 76°; C2-C4-C5-O6 -101°; C4-C5-C7-C8 177°; C10-C11-C12-N13 163°; C11-C12-N13-H24 -17°", "energy_above_the_lowest_ev": 0.000}
{"conformer": "2", "shape": "C1-C2-C4-C5 78°; C2-C4-C5-O6 -97°; C4-C5-C7-C8 173°; C10-C11-C12-N13 164°; C11-C12-N13-H24 -174°", "energy_above_the_lowest_ev": 0.000}
{"conformer": "3", "shape": "C1-C2-C4-C5 76°; C2-C4-C5-O6 -94°; C4-C5-C7-C8 -10°; C10-C11-C12-N13 -166°; C11-C12-N13-H24 18°", "energy_above_the_lowest_ev": 0.057}
{"conformer": "4", "shape": "C1-C2-C4-C5 75°; C2-C4-C5-O6 -96°; C4-C5-C7-C8 -7°; C10-C11-C12-N13 165°; C11-C12-N13-H24 -18°", "energy_above_the_lowest_ev": 0.061}

## NS(=O)(=O)c1c[nH]cc1NC[C@@H]1CNC[C@@](Cl)(CCO)[C@H]1Cl

{"conformer": "1", "shape": "H23-N1-S2-O3 176°; N1-S2-C5-C6 114°; C8-C9-N10-C11 22°; C9-N10-C11-C12 69°; N10-C11-C12-C13 -149°; C11 on C12 equatorial; Cl17 on C16 equatorial; C18 on C16 axial; Cl22 on C21 equatorial; hydrogen bond O20-H···O4 2.03 Å", "energy_above_the_lowest_ev": 0.000}
{"conformer": "2", "shape": "H23-N1-S2-O3 29°; N1-S2-C5-C6 129°; C8-C9-N10-C11 -15°; C9-N10-C11-C12 179°; N10-C11-C12-C13 -64°; C11 on C12 equatorial; Cl17 on C16 equatorial; C18 on C16 axial; Cl22 on C21 equatorial", "energy_above_the_lowest_ev": 0.079}
{"conformer": "3", "shape": "H23-N1-S2-O3 -104°; N1-S2-C5-C6 -27°; C8-C9-N10-C11 33°; C9-N10-C11-C12 61°; N10-C11-C12-C13 171°; C11 on C12 axial; Cl17 on C16 axial; C18 on C16 equatorial; Cl22 on C21 axial; hydrogen bond N10-H···O3 2.24 Å", "energy_above_the_lowest_ev": 0.106}
{"conformer": "4", "shape": "H23-N1-S2-O3 151°; N1-S2-C5-C6 -31°; C8-C9-N10-C11 32°; C9-N10-C11-C12 59°; N10-C11-C12-C13 170°; C11 on C12 axial; Cl17 on C16 axial; C18 on C16 equatorial; Cl22 on C21 axial; hydrogen bond N10-H···O4 2.17 Å", "energy_above_the_lowest_ev": 0.110}
{"conformer": "5", "shape": "H23-N1-S2-O3 -105°; N1-S2-C5-C6 -31°; C8-C9-N10-C11 18°; C9-N10-C11-C12 -169°; N10-C11-C12-C13 179°; C11 on C12 axial; Cl17 on C16 axial; C18 on C16 equatorial; Cl22 on C21 axial; hydrogen bond N10-H···O3 2.16 Å", "energy_above_the_lowest_ev": 0.187}

## NS(=O)(=O)c1c[nH]cc1NC[C@@H]1CNC[C@](Cl)(CCO)[C@H]1Cl

{"conformer": "1", "shape": "H23-N1-S2-O3 -54°; N1-S2-C5-C6 113°; C8-C9-N10-C11 5°; C9-N10-C11-C12 -179°; N10-C11-C12-C13 -148°; C11 on C12 equatorial; Cl17 on C16 axial; C18 on C16 equatorial; Cl22 on C21 equatorial", "energy_above_the_lowest_ev": 0.000}
{"conformer": "2", "shape": "H23-N1-S2-O3 -52°; N1-S2-C5-C6 108°; C8-C9-N10-C11 13°; C9-N10-C11-C12 -176°; N10-C11-C12-C13 -60°; C11 on C12 equatorial; Cl17 on C16 axial; C18 on C16 equatorial; Cl22 on C21 equatorial; hydrogen bond N10-H···O3 2.22 Å", "energy_above_the_lowest_ev": 0.012}
{"conformer": "3", "shape": "H23-N1-S2-O3 55°; N1-S2-C5-C6 -112°; C8-C9-N10-C11 -1°; C9-N10-C11-C12 77°; N10-C11-C12-C13 -148°; C11 on C12 equatorial; Cl17 on C16 axial; C18 on C16 equatorial; Cl22 on C21 equatorial", "energy_above_the_lowest_ev": 0.035}
{"conformer": "4", "shape": "H23-N1-S2-O3 152°; N1-S2-C5-C6 -33°; C8-C9-N10-C11 16°; C9-N10-C11-C12 -173°; N10-C11-C12-C13 68°; C11 on C12 equatorial; Cl17 on C16 axial; C18 on C16 equatorial; Cl22 on C21 equatorial; hydrogen bond N10-H···O4 2.13 Å", "energy_above_the_lowest_ev": 0.065}
{"conformer": "5", "shape": "H23-N1-S2-O3 179°; N1-S2-C5-C6 -105°; C8-C9-N10-C11 -16°; C9-N10-C11-C12 -68°; N10-C11-C12-C13 -72°; hydrogen bond N10-H···O3 2.21 Å", "energy_above_the_lowest_ev": 0.173}